Torsional profiles, computed (gas phase, the rest relaxed at each angle, atoms numbered as in the SMILES, hydrogens last, ±0.004 eV)

O=C(O)c1ccncn1:

O1-C2-C4-C5 angle (degrees)	relative energy (eV)
-165	0.507
-150	0.484
-135	0.476
-120	0.484
-105	0.492
-90	0.477
-75	0.419
-60	0.318
-45	0.197
-30	0.092
-15	0.024
0	0.000
15	0.024
30	0.092
45	0.197
60	0.318
75	0.419
90	0.477
105	0.492
120	0.484
135	0.476
150	0.484
165	0.507
180	0.524

CC(=N)C(F)F:

C1-C2-C4-F5 angle (degrees)	relative energy (eV)
-165	0.006
-150	0.035
-135	0.070
-120	0.087
-105	0.080
-90	0.057
-75	0.020
-60	0.000
-45	0.007
-30	0.037
-15	0.071
0	0.088
15	0.071
30	0.037
45	0.007
60	0.000
75	0.020
90	0.057
105	0.080
120	0.087
135	0.070
150	0.035
165	0.006
180	0.001